## Computed electron affinities of radicals (gas phase, 298.15 K, ±2 kJ/mol)

radical,anion,electron affinity (kJ/mol)
O=C(O)[C]1CCC(F)C1,O=C(O)[C-]1CCC(F)C1,159.8
O=C(O)[C]1CCC(O)C1,O=C(O)[C-]1CCC(O)C1,165.1
O=C(O)[C]1CCC(S)C1,O=C(O)[C-]1CCC(S)C1,168.5
[O]C1CCC(C(=O)O)C1,O=C(O)C1CCC([O-])C1,212.3
O=C(O)C1CCC([S])C1,O=C(O)C1CCC([S-])C1,227.6
[O]C(=O)C1CCC(F)C1,O=C([O-])C1CCC(F)C1,346.3
[O]C(=O)C1CCC(S)C1,O=C([O-])C1CCC(S)C1,364.4
[O]C(=O)C1CCC(O)C1,O=C([O-])C1CCC(O)C1,372.4